# Conformers of FC(F)[C@@H]1C[C@H]1c1ccco1, computed (isolated molecules, atoms numbered as in the SMILES, hydrogens last, from a machine-learned potential, ±0.1 kcal/mol)

| conformer | shape | energy above the lowest (kcal/mol) |
| --- | --- | --- |
| 1 | F1-C2-C4-C5 34°; C5-C6-C7-C8 -26° | 0.00 |
| 2 | F1-C2-C4-C5 153°; C5-C6-C7-C8 -20° | 0.34 |
| 3 | F1-C2-C4-C5 -85°; C5-C6-C7-C8 -19° | 0.50 |